## Calculated vibrations (isolated molecules, harmonic)

### NCCC(=S)OCCO, C5H11NO2S

Frequencies (harmonic, cm-1): 63, 75, 114, 124, 170, 204, 235, 262, 346, 377, 422, 496, 598, 619, 657, 700, 851, 889, 894, 919, 927, 1016, 1068, 1104, 1114, 1129, 1154, 1212, 1248, 1257, 1288, 1334, 1354, 1373, 1404, 1414, 1421, 1469, 1479, 1491, 1502, 1509, 1658, 3034, 3047, 3071, 3078, 3099, 3106, 3135, 3153, 3507, 3594, 3666
Zero-point energy: 106.4 kcal/mol
Entropy at 298.15 K (vibrations below 60 cm^-1 counted as 60): 418.4 J/(mol K)
Rotational constants (GHz): 1.586, 1.201, 0.866

### NCCC(=S)OCF, C4H8FNOS

Frequencies (harmonic, cm-1): 33, 68, 99, 118, 203, 278, 318, 356, 425, 456, 627, 647, 714, 855, 866, 914, 996, 1055, 1077, 1115, 1146, 1175, 1217, 1238, 1299, 1319, 1361, 1393, 1402, 1465, 1481, 1501, 1516, 1672, 3056, 3062, 3099, 3107, 3134, 3177, 3502, 3586
Zero-point energy: 80.2 kcal/mol
Entropy at 298.15 K (vibrations below 60 cm^-1 counted as 60): 397.9 J/(mol K)
Rotational constants (GHz): 2.210, 1.157, 1.008

### NCCC(=S)OCOc1ccccc1, C10H13NO2S

Frequencies (harmonic, cm-1): 32, 38, 58, 68, 108, 156, 193, 216, 231, 262, 296, 329, 396, 422, 430, 498, 522, 543, 585, 615, 633, 706, 768, 786, 802, 836, 846, 904, 918, 949, 981, 985, 1000, 1016, 1046, 1057, 1105, 1105, 1134, 1140, 1159, 1171, 1202, 1229, 1261, 1270, 1287, 1301, 1335, 1347, 1365, 1394, 1428, 1438, 1476, 1492, 1519, 1523, 1536, 1640, 1651, 1659, 3006, 3054, 3062, 3091, 3123, 3151, 3182, 3191, 3202, 3206, 3213, 3498, 3587
Zero-point energy: 138.6 kcal/mol
Entropy at 298.15 K (vibrations below 60 cm^-1 counted as 60): 489.2 J/(mol K)
Rotational constants (GHz): 1.069, 0.363, 0.303

### NCCC(=S)OC[N+](=O)[O-], C4H8N2O3S

Frequencies (harmonic, cm-1): 39, 51, 67, 101, 117, 200, 303, 315, 328, 367, 418, 442, 562, 606, 634, 714, 733, 845, 862, 916, 922, 990, 1059, 1097, 1131, 1174, 1217, 1240, 1281, 1307, 1360, 1384, 1397, 1402, 1416, 1469, 1481, 1499, 1639, 1669, 3050, 3062, 3110, 3114, 3134, 3196, 3509, 3596
Zero-point energy: 86.5 kcal/mol
Entropy at 298.15 K (vibrations below 60 cm^-1 counted as 60): 431.8 J/(mol K)
Rotational constants (GHz): 1.641, 0.836, 0.721